Isomers (computed, isolated molecules, 298.15 K)

**C5H9BO4 (±0.2 kcal/mol)**

{"isomer": "CO[C@H](C=O)/C=C/B(O)O", "enthalpy_above_the_lowest_of_these_kcal_per_mol": 2.5}
{"isomer": "CO[C@H](C=O)/C=C\\B(O)O", "enthalpy_above_the_lowest_of_these_kcal_per_mol": 0.0}

**C18H30N2O2S (±0.3 kcal/mol)**

{"isomer": "CC(=O)[C@H]1CCCS[C@H]2[C@H]1[C@@H]1OCCCC[C@H]1CN2CN1CC1", "enthalpy_above_the_lowest_of_these_kcal_per_mol": 6.8}
{"isomer": "CC(=O)[C@H]1CCCS[C@H]2[C@H]1[C@H]1OCCCC[C@H]1CN2CN1CC1", "enthalpy_above_the_lowest_of_these_kcal_per_mol": 5.4}
{"isomer": "CC(=O)[C@H]1CCCS[C@H]2[C@@H]1[C@@H]1OCCCC[C@@H]1CN2CN1CC1", "enthalpy_above_the_lowest_of_these_kcal_per_mol": 1.6}
{"isomer": "CC(=O)[C@H]1CCCS[C@H]2[C@@H]1[C@@H]1OCCCC[C@H]1CN2CN1CC1", "enthalpy_above_the_lowest_of_these_kcal_per_mol": 0.0}

**C15H24ClF3O2 (±0.3 kcal/mol)**

{"isomer": "CC(C)(COC(F)(F)F)[C@]12COC[C@@H]1CCC[C@](C)(Cl)C2", "enthalpy_above_the_lowest_of_these_kcal_per_mol": 7.2}
{"isomer": "CC(C)(COC(F)(F)F)[C@]12COC[C@@H]1CCC[C@@](C)(Cl)C2", "enthalpy_above_the_lowest_of_these_kcal_per_mol": 5.4}
{"isomer": "CC(C)(COC(F)(F)F)[C@]12COC[C@H]1CCC[C@](C)(Cl)C2", "enthalpy_above_the_lowest_of_these_kcal_per_mol": 1.7}
{"isomer": "CC(C)(COC(F)(F)F)[C@]12COC[C@H]1CCC[C@@](C)(Cl)C2", "enthalpy_above_the_lowest_of_these_kcal_per_mol": 0.0}

**C5H8N2O (±0.4 kcal/mol)**

{"isomer": "CC#CC/C(N)=N/O", "enthalpy_above_the_lowest_of_these_kcal_per_mol": 56.5}
{"isomer": "CC(=O)CC(C)=[N+]=[N-]", "enthalpy_above_the_lowest_of_these_kcal_per_mol": 33.4}
{"isomer": "CC/C(CC#N)=N/O", "enthalpy_above_the_lowest_of_these_kcal_per_mol": 32.7}
{"isomer": "N#C[C@H](N)C[C@@H]1CO1", "enthalpy_above_the_lowest_of_these_kcal_per_mol": 30.2}
{"isomer": "N#CC[C@H](N)[C@@H]1CO1", "enthalpy_above_the_lowest_of_these_kcal_per_mol": 27.6}
{"isomer": "N#CCC(=N)CCO", "enthalpy_above_the_lowest_of_these_kcal_per_mol": 9.9}
{"isomer": "C[C@](N)(C#N)CC=O", "enthalpy_above_the_lowest_of_these_kcal_per_mol": 5.1}
{"isomer": "N#CC[C@H](N)CC=O", "enthalpy_above_the_lowest_of_these_kcal_per_mol": 4.8}
{"isomer": "N#CCC(=O)CCN", "enthalpy_above_the_lowest_of_these_kcal_per_mol": 3.6}
{"isomer": "N#CCCC(=O)CN", "enthalpy_above_the_lowest_of_these_kcal_per_mol": 1.9}
{"isomer": "CC(=O)[C@](C)(N)C#N", "enthalpy_above_the_lowest_of_these_kcal_per_mol": 1.3}
{"isomer": "C=CCC(=N)C(N)=O", "enthalpy_above_the_lowest_of_these_kcal_per_mol": 0.0}

**C13H14F3N (±0.3 kcal/mol)**

{"isomer": "C=CCC/C(=N/C)c1ccc(C(F)(F)F)cc1", "enthalpy_above_the_lowest_of_these_kcal_per_mol": 0.1}
{"isomer": "C=CCC/C(=N\\C)c1ccc(C(F)(F)F)cc1", "enthalpy_above_the_lowest_of_these_kcal_per_mol": 0.0}

**C10H12N2O2 (±0.6 kcal/mol)**

{"isomer": "CC(C)c1cc(NO)c2nocc2c1", "enthalpy_above_the_lowest_of_these_kcal_per_mol": 92.6}
{"isomer": "Nc1cccc2c1[C@H]([N+](=O)[O-])CCC2", "enthalpy_above_the_lowest_of_these_kcal_per_mol": 69.4}
{"isomer": "O=C(NC1CC1)c1nc2c(o1)CCC2", "enthalpy_above_the_lowest_of_these_kcal_per_mol": 51.2}
{"isomer": "C=Cc1c(CC)nnc(C(C)=O)c1O", "enthalpy_above_the_lowest_of_these_kcal_per_mol": 48.4}
{"isomer": "O=C(Cc1cncnc1)[C@H]1CCCO1", "enthalpy_above_the_lowest_of_these_kcal_per_mol": 38.8}
{"isomer": "O=C(C[C@H]1CCCO1)c1ccncn1", "enthalpy_above_the_lowest_of_these_kcal_per_mol": 37.4}
{"isomer": "COC(=O)c1cncc2c1CC[C@H]2N", "enthalpy_above_the_lowest_of_these_kcal_per_mol": 18.5}
{"isomer": "CNc1ccc(C(C)=O)c(C(N)=O)c1", "enthalpy_above_the_lowest_of_these_kcal_per_mol": 11.6}
{"isomer": "CC(=O)c1cccc(C(N)=O)c1CN", "enthalpy_above_the_lowest_of_these_kcal_per_mol": 7.6}
{"isomer": "O=C(O)[C@H]1CCCc2ncncc2C1", "enthalpy_above_the_lowest_of_these_kcal_per_mol": 5.5}
{"isomer": "C[C@]1(C(N)=O)Cc2cccnc2[C@@H]1O", "enthalpy_above_the_lowest_of_these_kcal_per_mol": 5.0}
{"isomer": "CC(=O)Nc1ccc(C(C)=O)c(N)c1", "enthalpy_above_the_lowest_of_these_kcal_per_mol": 0.0}

**C5H3F3N2O3 (±0.6 kcal/mol)**

{"isomer": "N#C/C=N\\OC(=O)COC(F)(F)F", "enthalpy_above_the_lowest_of_these_kcal_per_mol": 78.5}
{"isomer": "O=C1CC(=O)N(C(F)(F)F)C(=O)N1", "enthalpy_above_the_lowest_of_these_kcal_per_mol": 0.0}

**C9H11NOS (±0.2 kcal/mol)**

{"isomer": "C=C[C@H](S)N/C=C/c1ccco1", "enthalpy_above_the_lowest_of_these_kcal_per_mol": 0.8}
{"isomer": "C=C[C@H](S)N/C=C\\c1ccco1", "enthalpy_above_the_lowest_of_these_kcal_per_mol": 0.0}